**Computed bonds broken and formed (gas phase, 298.15 K, bond dissociation enthalpies in kJ/mol, ±2 kJ/mol)**

C=CN1CCC(OC)CC1=O + CCl → C + C=CN1CCC(OC)C(Cl)C1=O
Broken: H-C in C=CN1CCC(OC)CC1=O 397.6, C-Cl in CCl 349.7
Formed: H-C in C 438.0, C-Cl in C=CN1CCC(OC)C(Cl)C1=O 318.9
ΔH = 747.3 - 756.9 = -9.6 kJ/mol